Calculated conformers (gas phase, atoms numbered as in the SMILES, hydrogens last, ±0.004 eV)

**O=S(=O)(CC(F)F)c1nnc(C#CC(F)F)o1**

conformer	shape	energy above the lowest (eV)
1	O1-S2-C4-C5 170°; S2-C4-C5-F6 66°; O1-S2-C8-N9 68°	0.000
2	O1-S2-C4-C5 46°; S2-C4-C5-F6 -171°; O1-S2-C8-N9 4°	0.026
3	O1-S2-C4-C5 178°; S2-C4-C5-F6 170°; O1-S2-C8-N9 128°	0.039
4	O1-S2-C4-C5 172°; S2-C4-C5-F6 166°; O1-S2-C8-N9 116°	0.040
5	O1-S2-C4-C5 -46°; S2-C4-C5-F6 -67°; O1-S2-C8-N9 -108°	0.056

**O=S(=O)(C[C@]1(F)CCCCS1)c1ccccn1**

conformer	shape	energy above the lowest (eV)
1	O1-S2-C4-C5 40°; S2-C4-C5-F6 45°; O1-S2-C12-C13 16°	0.000
2	O1-S2-C4-C5 78°; S2-C4-C5-F6 76°; O1-S2-C12-C13 -117°; C4 on C5 axial; F6 on C5 equatorial	0.002
3	O1-S2-C4-C5 166°; S2-C4-C5-F6 -62°; O1-S2-C12-C13 -110°; C4 on C5 axial; F6 on C5 equatorial	0.010
4	O1-S2-C4-C5 -165°; S2-C4-C5-F6 -179°; O1-S2-C12-C13 110°	0.014
5	O1-S2-C4-C5 -43°; S2-C4-C5-F6 -41°; O1-S2-C12-C13 -17°; C4 on C5 axial; F6 on C5 equatorial	0.074